Enthalpies of homolysis, computed (gas phase, 298.15 K, from a machine-learned potential, ±1.8 kJ/mol):

**FC=C=CCCl**

| bond | radicals formed | enthalpy of homolysis (kJ/mol) |
| --- | --- | --- |
| C-F | [F] + [CH]=C=CCCl | 406.4 |
| C-C | [CH]=C=CF + [CH2]Cl | 319.1 |
| C-Cl | [CH2]C=C=CF + [Cl] | 291.1 |
| C-H | F[C]=C=CCCl + [H] | 430.3 |
| C-H | FC=C=[C]CCl + [H] | 371.9 |
| C-H | FC=C=C[CH]Cl + [H] | 356.8 |

**N#Cc1ncncn1**

| bond | radicals formed | enthalpy of homolysis (kJ/mol) |
| --- | --- | --- |
| C-C | [C]#N + [c]1ncncn1 | 510.6 |
| C-H | N#Cc1n[c]ncn1 + [H] | 457.8 |